## Conformers, calculated (isolated molecules, atoms numbered as in the SMILES, hydrogens last, ±0.004 eV)

### CN[C@H](CO[C@@]12CCCC[C@@H]1OCOC2)c1c[nH]cc1[N+](=O)[O-]

conformer: shape | ΔE (eV)
1: C1-N2-C3-C4 -161°; N2-C3-C4-O5 60°; C3-C4-O5-C6 170°; C4-O5-C6-C7 55°; N2-C3-C16-C17 19°; hydrogen bond N2-H···O5 2.24 Å | 0.000
2: C1-N2-C3-C4 -172°; N2-C3-C4-O5 176°; C3-C4-O5-C6 165°; C4-O5-C6-C7 178°; N2-C3-C16-C17 -120°; O5 on C6 equatorial; C15 on C6 axial; O12 on C11 equatorial; O5 on C6 axial; C7 on C6 equatorial; C10 on C11 axial; hydrogen bond N2-H···O23 2.18 Å | 0.050
3: C1-N2-C3-C4 -85°; N2-C3-C4-O5 61°; C3-C4-O5-C6 -174°; C4-O5-C6-C7 -34°; N2-C3-C16-C17 -122°; O5 on C6 axial; C15 on C6 equatorial; O12 on C11 axial; O5 on C6 equatorial; C7 on C6 axial; C10 on C11 equatorial; hydrogen bond N2-H···O22 2.23 Å | 0.073
4: C1-N2-C3-C4 56°; N2-C3-C4-O5 57°; C3-C4-O5-C6 -169°; C4-O5-C6-C7 80°; N2-C3-C16-C17 108°; O5 on C6 equatorial; C15 on C6 axial; O12 on C11 equatorial; O5 on C6 axial; C7 on C6 equatorial; C10 on C11 axial | 0.155
5: C1-N2-C3-C4 37°; N2-C3-C4-O5 -70°; C3-C4-O5-C6 -142°; C4-O5-C6-C7 -165°; N2-C3-C16-C17 17°; O5 on C6 equatorial; C15 on C6 axial; O12 on C11 equatorial; O5 on C6 axial; C7 on C6 equatorial; C10 on C11 axial | 0.189

### CN[C@H](COC1CCCCCC1)N(C)c1ccnnc1

1: C1-N2-C3-C4 -178°; N2-C3-C4-O5 -178°; C3-C4-O5-C6 175°; C4-O5-C6-C7 171°; N2-C3-N13-C14 -130° | 0.000
2: C1-N2-C3-C4 -166°; N2-C3-C4-O5 -174°; C3-C4-O5-C6 170°; C4-O5-C6-C7 163°; N2-C3-N13-C14 -136° | 0.018
3: C1-N2-C3-C4 -167°; N2-C3-C4-O5 59°; C3-C4-O5-C6 -172°; C4-O5-C6-C7 81°; N2-C3-N13-C14 -139° | 0.018
4: C1-N2-C3-C4 -178°; N2-C3-C4-O5 168°; C3-C4-O5-C6 97°; C4-O5-C6-C7 74°; N2-C3-N13-C14 49° | 0.018
5: C1-N2-C3-C4 -162°; N2-C3-C4-O5 60°; C3-C4-O5-C6 82°; C4-O5-C6-C7 70°; N2-C3-N13-C14 42° | 0.100

### CN[C@H](Cc1ccco1)C[C@]12CCNCC[C@H]1NC[C@H](C(C)C)C2

1: C1-N2-C3-C4 -73°; N2-C3-C4-C5 167°; C3-C4-C5-C6 -88°; N2-C3-C10-C11 -83°; C3-C10-C11-C12 -68°; C10 on C11 equatorial; C12 on C11 axial; C16 on C17 equatorial; C21 on C20 equatorial | 0.000
2: C1-N2-C3-C4 -155°; N2-C3-C4-C5 -61°; C3-C4-C5-C6 20°; N2-C3-C10-C11 -169°; C3-C10-C11-C12 -85°; C10 on C11 equatorial; C12 on C11 axial; C16 on C17 equatorial; C21 on C20 equatorial | 0.087
3: C1-N2-C3-C4 -159°; N2-C3-C4-C5 68°; C3-C4-C5-C6 18°; N2-C3-C10-C11 -171°; C3-C10-C11-C12 -84°; C10 on C11 equatorial; C12 on C11 axial; C16 on C17 equatorial; C21 on C20 equatorial | 0.094
4: C1-N2-C3-C4 72°; N2-C3-C4-C5 162°; C3-C4-C5-C6 -86°; N2-C3-C10-C11 -83°; C3-C10-C11-C12 -71°; C10 on C11 equatorial; C12 on C11 axial; C16 on C17 equatorial; C21 on C20 equatorial | 0.095
5: C1-N2-C3-C4 -67°; N2-C3-C4-C5 177°; C3-C4-C5-C6 -80°; N2-C3-C10-C11 49°; C3-C10-C11-C12 -76°; C10 on C11 equatorial; C12 on C11 axial; C16 on C17 equatorial; C21 on C20 equatorial | 0.155

### CN[C@H](Cc1ccco1)C[C@]12CCNCC[C@H]1NC[C@@H](C(C)C)C2

1: C1-N2-C3-C4 -59°; N2-C3-C4-C5 -64°; C3-C4-C5-C6 -104°; N2-C3-C10-C11 -99°; C3-C10-C11-C12 60°; C10 on C11 axial; C12 on C11 equatorial; C16 on C17 axial; C21 on C20 equatorial | 0.000
2: C1-N2-C3-C4 -86°; N2-C3-C4-C5 53°; C3-C4-C5-C6 -111°; N2-C3-C10-C11 -88°; C3-C10-C11-C12 -69°; C10 on C11 axial; C12 on C11 equatorial; C16 on C17 axial; C21 on C20 equatorial | 0.045
3: C1-N2-C3-C4 -90°; N2-C3-C4-C5 55°; C3-C4-C5-C6 -108°; N2-C3-C10-C11 -91°; C3-C10-C11-C12 51°; C10 on C11 axial; C12 on C11 equatorial; C16 on C17 axial; C21 on C20 equatorial | 0.073
4: C1-N2-C3-C4 -167°; N2-C3-C4-C5 -72°; C3-C4-C5-C6 -116°; N2-C3-C10-C11 -140°; C3-C10-C11-C12 -173°; C10 on C11 axial; C12 on C11 equatorial; C16 on C17 axial; C21 on C20 equatorial | 0.138
5: C1-N2-C3-C4 -164°; N2-C3-C4-C5 134°; C3-C4-C5-C6 -34°; N2-C3-C10-C11 -164°; C3-C10-C11-C12 -74°; C10 on C11 axial; C12 on C11 equatorial; C16 on C17 axial; C21 on C20 equatorial | 0.148

### CN[C@H](Cc1nnn(C)n1)Cc1ncn[nH]1

1: C1-N2-C3-C4 -171°; N2-C3-C4-C5 177°; C3-C4-C5-N6 86°; N2-C3-C11-C12 61°; C3-C11-C12-N13 -84°; hydrogen bond N16-H···N6 2.13 Å | 0.000
2: C1-N2-C3-C4 -172°; N2-C3-C4-C5 -68°; C3-C4-C5-N6 -86°; N2-C3-C11-C12 -176°; C3-C11-C12-N13 86°; hydrogen bond N16-H···N6 2.14 Å | 0.073
3: C1-N2-C3-C4 -86°; N2-C3-C4-C5 -178°; C3-C4-C5-N6 -84°; N2-C3-C11-C12 58°; C3-C11-C12-N13 -95°; hydrogen bond N16-H···N10 2.18 Å | 0.140
4: C1-N2-C3-C4 -65°; N2-C3-C4-C5 -176°; C3-C4-C5-N6 -61°; N2-C3-C11-C12 65°; C3-C11-C12-N13 144°; hydrogen bond N16-H···N2 2.25 Å | 0.142
5: C1-N2-C3-C4 -99°; N2-C3-C4-C5 52°; C3-C4-C5-N6 -86°; N2-C3-C11-C12 -62°; C3-C11-C12-N13 -127°; hydrogen bond N16-H···N2 2.28 Å | 0.144

### CN[C@](Cl)(OC)S[C@]1(C)Oc2nc(N)ncc2[C@]1(F)[N+](=O)[O-]

1: C1-N2-C3-Cl4 -45°; N2-C3-O5-C6 175°; N2-C3-S7-C8 72°; C3-S7-C8-C9 175°; N12-C13-N14-H33 12° | 0.000
2: C1-N2-C3-Cl4 -61°; N2-C3-O5-C6 51°; N2-C3-S7-C8 73°; C3-S7-C8-C9 90°; N12-C13-N14-H33 172° | 0.134
3: C1-N2-C3-Cl4 -177°; N2-C3-O5-C6 56°; N2-C3-S7-C8 160°; C3-S7-C8-C9 156°; N12-C13-N14-H33 170° | 0.204
4: C1-N2-C3-Cl4 165°; N2-C3-O5-C6 64°; N2-C3-S7-C8 158°; C3-S7-C8-C9 164°; N12-C13-N14-H33 170° | 0.234
5: C1-N2-C3-Cl4 -57°; N2-C3-O5-C6 65°; N2-C3-S7-C8 164°; C3-S7-C8-C9 153°; N12-C13-N14-H33 12° | 0.264